Geometry and vibrations, calculated (isolated molecules, Å, at the energy minimum):

C#CC/C=C\C=N/c1cccs1, C10H9NS:

Harmonic vibrations (cm^-1): 22, 34, 53, 85, 168, 176, 243, 265, 320, 351, 437, 474, 514, 556, 573, 590, 649, 660, 671, 701, 747, 757, 796, 836, 868, 910, 933, 943, 964, 1006, 1014, 1061, 1098, 1134, 1172, 1233, 1260, 1273, 1320, 1379, 1398, 1442, 1468, 1482, 1551, 1631, 1686, 2178, 3041, 3106, 3139, 3166, 3187, 3214, 3227, 3255, 3463
Zero-point energy: 418.0 kJ/mol
Entropy at 298.15 K (vibrations below 60 cm^-1 counted as 60): 452.2 J/(mol K)
Rotational constants (GHz): 2.857, 0.299, 0.283

21
C10H9NS
C 4.0464 0.9953 -3.0004
C 3.3618 1.1576 -2.0225
C 2.5219 1.3268 -0.8357
C 1.8306 0.0448 -0.4620
C 0.5096 -0.1345 -0.3164
C -0.5052 0.8716 -0.6118
N -1.7490 0.8468 -0.2895
C -2.2395 -0.1365 0.5639
C -1.7441 -0.6324 1.7459
C -2.6353 -1.5461 2.3679
C -3.7853 -1.7282 1.6535
S -3.8142 -0.7658 0.2377
H 4.6487 0.8588 -3.8638
H 3.1555 1.6409 -0.0027
H 1.8099 2.1323 -1.0040
H 2.4884 -0.7968 -0.2836
H 0.1496 -1.1032 0.0048
H -0.2090 1.7158 -1.2265
H -0.7988 -0.3208 2.1623
H -2.4307 -2.0467 3.3015
H -4.6113 -2.3797 1.8816

C#CC/C=C\C=N\c1cccs1, C10H9NS:

Harmonic vibrations (cm^-1): 21, 31, 70, 92, 159, 177, 202, 292, 317, 338, 382, 417, 502, 543, 570, 603, 640, 649, 658, 702, 756, 764, 799, 828, 871, 910, 932, 959, 978, 1008, 1015, 1064, 1099, 1150, 1202, 1234, 1265, 1272, 1318, 1370, 1390, 1439, 1464, 1477, 1552, 1632, 1691, 2179, 3042, 3069, 3110, 3170, 3192, 3211, 3226, 3256, 3466
Zero-point energy: 417.1 kJ/mol
Entropy at 298.15 K (vibrations below 60 cm^-1 counted as 60): 454.7 J/(mol K)
Rotational constants (GHz): 2.173, 0.290, 0.276

21
C10H9NS
C 2.2629 0.5560 -4.3071
C 1.2493 0.5535 -3.6561
C 0.0245 0.5770 -2.8547
C -0.0514 1.8137 -2.0026
C -0.1508 1.8614 -0.6660
C -0.1813 0.7167 0.2232
N -0.3068 0.8967 1.4882
C -0.3900 -0.2285 2.3016
C -0.9101 -1.4779 2.0621
C -0.8279 -2.3237 3.1975
C -0.2563 -1.7051 4.2745
S 0.1664 -0.0847 3.9272
H 3.1565 0.5518 -4.8796
H -0.8329 0.5591 -3.5317
H -0.0301 -0.3290 -2.2550
H -0.0212 2.7488 -2.5477
H -0.2117 2.8220 -0.1719
H -0.0784 -0.2865 -0.1940
H -1.3651 -1.7606 1.1249
H -1.1818 -3.3425 3.2174
H -0.0638 -2.1180 5.2498

C#CC/N=C/C=C/C(C)(C)C, C10H15N:

Harmonic vibrations (cm^-1): 28, 53, 73, 105, 160, 212, 236, 246, 280, 293, 294, 309, 323, 354, 360, 448, 462, 486, 564, 618, 641, 664, 780, 858, 935, 948, 950, 962, 963, 986, 1003, 1024, 1050, 1051, 1063, 1178, 1230, 1244, 1255, 1292, 1315, 1333, 1360, 1398, 1399, 1405, 1429, 1486, 1486, 1491, 1494, 1510, 1511, 1526, 1675, 1710, 2181, 2989, 3003, 3026, 3028, 3034, 3074, 3102, 3105, 3110, 3110, 3112, 3114, 3114, 3195, 3466
Zero-point energy: 587.8 kJ/mol
Entropy at 298.15 K (vibrations below 60 cm^-1 counted as 60): 467.8 J/(mol K)
Rotational constants (GHz): 3.033, 0.343, 0.336

26
C10H15N
C -0.5425 -5.7727 0.3758
C -1.1905 -4.7754 0.1854
C -1.9682 -3.5612 -0.0658
N -1.3624 -2.4107 0.5912
C -0.9599 -1.4773 -0.1770
C -0.3421 -0.2707 0.3508
C 0.0771 0.7106 -0.4576
C 0.7276 2.0046 -0.0555
C -0.1383 3.1562 -0.5765
C 0.8849 2.1277 1.4547
C 2.1050 2.0756 -0.7226
H 0.0285 -6.6497 0.5510
H -2.9699 -3.6948 0.3449
H -2.0660 -3.4150 -1.1483
H -1.0609 -1.5440 -1.2677
H -0.2427 -0.2155 1.4265
H -0.0580 0.5800 -1.5299
H 0.3350 4.1135 -0.3544
H -1.1232 3.1422 -0.1101
H -0.2712 3.0866 -1.6570
H 1.5025 1.3236 1.8552
H 1.3650 3.0753 1.6997
H -0.0824 2.1000 1.9568
H 2.5796 3.0331 -0.5041
H 2.0193 1.9795 -1.8056
H 2.7537 1.2786 -0.3599

C#CC/N=C/C=C\C(C)(C)C, C10H15N:

Harmonic vibrations (cm^-1): 41, 52, 65, 150, 169, 194, 219, 231, 262, 288, 303, 314, 317, 375, 385, 400, 444, 536, 642, 646, 667, 680, 758, 772, 914, 931, 937, 950, 951, 963, 1004, 1024, 1039, 1058, 1058, 1138, 1244, 1248, 1253, 1272, 1311, 1345, 1378, 1403, 1403, 1433, 1450, 1474, 1487, 1491, 1491, 1511, 1512, 1524, 1654, 1699, 2166, 3026, 3031, 3034, 3053, 3086, 3103, 3103, 3106, 3106, 3111, 3125, 3131, 3134, 3178, 3461
Zero-point energy: 588.6 kJ/mol
Entropy at 298.15 K (vibrations below 60 cm^-1 counted as 60): 465.0 J/(mol K)
Rotational constants (GHz): 1.898, 0.574, 0.490

26
C10H15N
C 1.2627 -2.5396 -2.5647
C 0.3811 -1.8569 -3.0241
C -0.6925 -1.0086 -3.5515
N -1.2365 0.0100 -2.6609
C -0.7633 0.1080 -1.4796
C -1.2965 1.1167 -0.5740
C -0.9257 1.3342 0.6983
C 0.1166 0.6198 1.5394
C -0.2227 -0.8663 1.6997
C 0.1157 1.2602 2.9292
C 1.5171 0.7807 0.9383
H 2.0397 -3.1523 -2.1798
H -0.3394 -0.4987 -4.4487
H -1.5249 -1.6385 -3.8681
H 0.0319 -0.5495 -1.1327
H -2.0727 1.7373 -1.0041
H -1.4465 2.1391 1.2079
H -0.1912 -1.4011 0.7526
H 0.4934 -1.3362 2.3760
H -1.2203 -0.9887 2.1219
H -0.8634 1.1635 3.4001
H 0.8515 0.7766 3.5722
H 0.3613 2.3213 2.8689
H 1.7708 1.8357 0.8348
H 2.2557 0.3150 1.5929
H 1.5981 0.3183 -0.0438

C#CC/N=C\C=C\C(C)(C)C, C10H15N:

Harmonic vibrations (cm^-1): 29, 42, 93, 113, 156, 184, 234, 239, 281, 304, 315, 317, 337, 344, 389, 420, 488, 521, 579, 641, 658, 677, 779, 848, 915, 948, 948, 960, 963, 973, 997, 1011, 1022, 1050, 1051, 1150, 1231, 1244, 1252, 1305, 1319, 1340, 1354, 1398, 1401, 1408, 1429, 1486, 1492, 1494, 1504, 1510, 1511, 1526, 1664, 1698, 2174, 3026, 3027, 3028, 3032, 3099, 3102, 3104, 3106, 3108, 3110, 3112, 3113, 3115, 3203, 3466
Zero-point energy: 589.0 kJ/mol
Entropy at 298.15 K (vibrations below 60 cm^-1 counted as 60): 463.5 J/(mol K)
Rotational constants (GHz): 1.919, 0.526, 0.469

26
C10H15N
C -3.5344 1.6998 -1.0639
C -2.5530 2.3951 -0.9896
C -1.3515 3.2272 -0.9096
N -0.3171 2.8273 -1.8709
C 0.3116 1.7387 -1.6423
C 0.1321 0.7945 -0.5420
C 0.9184 -0.2853 -0.4401
C 0.8627 -1.3513 0.6172
C 2.2168 -1.3860 1.3332
C 0.6293 -2.6980 -0.0751
C -0.2459 -1.1013 1.6323
H -4.4040 1.0959 -1.1355
H -1.6236 4.2568 -1.1321
H -0.9670 3.2083 0.1141
H 1.0845 1.4764 -2.3631
H -0.6557 0.9720 0.1761
H 1.6868 -0.4278 -1.1980
H 3.0270 -1.5757 0.6281
H 2.4158 -0.4387 1.8340
H 2.2257 -2.1798 2.0811
H 1.4098 -2.8993 -0.8098
H -0.3324 -2.7103 -0.5873
H 0.6393 -3.5042 0.6594
H -0.0971 -0.1576 2.1579
H -0.2535 -1.9005 2.3737
H -1.2246 -1.0763 1.1525

C#CC/N=C/C=C/C1CCC1, C10H13N:

Harmonic vibrations (cm^-1): 26, 58, 63, 86, 151, 171, 211, 278, 296, 314, 324, 437, 472, 518, 612, 642, 648, 665, 783, 801, 848, 913, 938, 940, 953, 984, 991, 1000, 1021, 1040, 1058, 1097, 1168, 1206, 1209, 1232, 1254, 1258, 1259, 1265, 1285, 1287, 1322, 1352, 1371, 1414, 1482, 1486, 1492, 1517, 1676, 1710, 2181, 2989, 3006, 3056, 3057, 3067, 3070, 3072, 3117, 3120, 3123, 3136, 3178, 3466
Zero-point energy: 533.7 kJ/mol
Entropy at 298.15 K (vibrations below 60 cm^-1 counted as 60): 450.0 J/(mol K)
Rotational constants (GHz): 4.666, 0.303, 0.292

24
C10H13N
C 4.7283 -3.5212 -0.0697
C 3.5759 -3.4698 -0.4161
C 2.1715 -3.4093 -0.8224
N 1.7782 -2.0416 -1.1327
C 0.8438 -1.5521 -0.4177
C 0.3540 -0.2004 -0.6307
C -0.6282 0.3261 0.1126
C -1.1725 1.6956 -0.0407
C -1.2302 2.6139 1.2087
C -2.5786 3.1591 0.6940
C -2.7089 1.8781 -0.1561
H 5.7465 -3.5630 0.2265
H 1.5491 -3.8510 -0.0348
H 2.0427 -4.0090 -1.7245
H 0.3712 -2.1277 0.3878
H 0.8255 0.3669 -1.4237
H -1.0713 -0.2817 0.8988
H -0.6721 2.2130 -0.8605
H -0.4071 3.3078 1.3612
H -1.3673 2.0169 2.1109
H -2.4348 4.0358 0.0645
H -3.3562 3.3687 1.4240
H -3.1335 1.9531 -1.1543
H -3.2259 1.0918 0.3950